Bond strengths, computed (gas phase, 298.15 K, from a machine-learned potential, ±0.02 eV)

C#CCCCCCC1CC1:

| bond | radicals formed | bond dissociation enthalpy (eV) |
| --- | --- | --- |
| C-C | [C]#C + [CH2]CCCCC1CC1 | 5.433 |
| C-C | C#C[CH2] + [CH2]CCCC1CC1 | 3.409 |
| C-C | C#CC[CH2] + [CH2]CCC1CC1 | 3.905 |
| C-C | C#CCC[CH2] + [CH2]CC1CC1 | 3.865 |
| C-C | C#CCCC[CH2] + [CH2]C1CC1 | 3.740 |
| C-C | C#CCCCC[CH2] + [CH]1CC1 | 4.262 |
| C-H | [C]#CCCCCCC1CC1 + [H] | 5.773 |
| C-H | C#C[CH]CCCCC1CC1 + [H] | 3.866 |
| C-H | C#CC[CH]CCCC1CC1 + [H] | 4.334 |
| C-H | C#CCC[CH]CCC1CC1 + [H] | 4.309 |
| C-H | C#CCCC[CH]CC1CC1 + [H] | 4.305 |
| C-H | C#CCCCC[CH]C1CC1 + [H] | 4.215 |
| C-H | C#CCCCCC[C]1CC1 + [H] | 4.604 |
| C-H | C#CCCCCCC1[CH]C1 + [H] | 4.713 |

COC(CCl)(CB(O)O)OC:

| bond | radicals formed | bond dissociation enthalpy (eV) |
| --- | --- | --- |
| C-O | [CH3] + COC([O])(CCl)CB(O)O | 3.669 |
| C-O | C[O] + CO[C](CCl)CB(O)O | 3.719 |
| C-C | CO[C](CB(O)O)OC + [CH2]Cl | 3.706 |
| C-Cl | [CH2]C(CB(O)O)(OC)OC + [Cl] | 3.701 |
| C-C | CO[C](CCl)OC + [CH2]B(O)O | 3.663 |
| C-B | [CH2]C(CCl)(OC)OC + O[B]O | 4.703 |
| B-O | COC(CCl)(C[B]O)OC + [OH] | 6.615 |
| C-H | [CH2]OC(CCl)(CB(O)O)OC + [H] | 4.219 |
| C-H | COC([CH]Cl)(CB(O)O)OC + [H] | 4.267 |
| C-H | COC([CH]B(O)O)(CCl)OC + [H] | 4.195 |
| O-H | COC(CCl)(CB([O])O)OC + [H] | 5.098 |

COCCC(C)S:

| bond | radicals formed | bond dissociation enthalpy (eV) |
| --- | --- | --- |
| C-O | [CH3] + CC(S)CC[O] | 3.609 |
| C-O | C[O] + [CH2]CC(C)S | 3.730 |
| C-C | [CH2]OC + [CH2]C(C)S | 3.720 |
| C-C | [CH2]COC + C[CH]S | 3.652 |
| C-C | COCC[CH]S + [CH3] | 3.646 |
| C-S | C[CH]CCOC + [SH] | 3.218 |
| C-H | [CH2]OCCC(C)S + [H] | 4.187 |
| C-H | CO[CH]CC(C)S + [H] | 4.101 |
| C-H | COC[CH]C(C)S + [H] | 4.289 |
| C-H | COCC[C](C)S + [H] | 4.028 |
| C-H | [CH2]C(S)CCOC + [H] | 4.408 |
| S-H | COCCC(C)[S] + [H] | 3.767 |